# Electron affinities of radicals, calculated (isolated molecules, 298.15 K, from a machine-learned potential, ±1.9 kJ/mol)

radical: anion; electron affinity (kJ/mol)
[NH]CC(N)C[N+](=O)[O-]: [NH-]CC(N)C[N+](=O)[O-]; 145.9
[NH]C(CN)C[N+](=O)[O-]: [NH-]C(CN)C[N+](=O)[O-]; 172.9